# Calculated tautomeric equilibria (gas phase, 298.15 K, ±0.02 eV)

{"tautomer_a": "CC(=O)OC1COC(CO)C1", "tautomer_b": "C=C(O)OC1COC(CO)C1", "delta_h_a_to_b_ev": 1.149, "delta_g_a_to_b_ev": 1.139, "b_at_equilibrium": "<1"}